Reaction enthalpies from bond strengths (computed, gas phase, 298.15 K, bond dissociation enthalpies in kJ/mol, ±1.9 kJ/mol)

Nc1ccc(Br)o1 + methane (C) → Cc1ccc(Br)o1 + ammonia (N): ΔH -20.4 kJ/mol
  broken: C-N in Nc1ccc(Br)o1 466.4, C-H in methane (C) 438.0
  formed: C-C in Cc1ccc(Br)o1 476.2, N-H in ammonia (N) 448.6